**Conformers, calculated (isolated molecules, atoms numbered as in the SMILES, hydrogens last, ±0.4 kJ/mol)**

O=S(=O)(NCCO)c1cccc(C2CC2)c1

{"conformer": "1", "shape": "O1-S2-N4-C5 53°; S2-N4-C5-C6 -157°; N4-C5-C6-O7 63°; C5-C6-O7-H22 -46°; O1-S2-C8-C9 162°", "energy_above_the_lowest_kj_per_mol": 0.0}
{"conformer": "2", "shape": "O1-S2-N4-C5 -54°; S2-N4-C5-C6 158°; N4-C5-C6-O7 -63°; C5-C6-O7-H22 45°; O1-S2-C8-C9 23°", "energy_above_the_lowest_kj_per_mol": 0.6}
{"conformer": "3", "shape": "O1-S2-N4-C5 -169°; S2-N4-C5-C6 -81°; N4-C5-C6-O7 81°; C5-C6-O7-H22 -65°; O1-S2-C8-C9 -158°; hydrogen bond O7-H···O3 1.90 Å", "energy_above_the_lowest_kj_per_mol": 1.0}
{"conformer": "4", "shape": "O1-S2-N4-C5 -54°; S2-N4-C5-C6 157°; N4-C5-C6-O7 -62°; C5-C6-O7-H22 45°; O1-S2-C8-C9 -162°", "energy_above_the_lowest_kj_per_mol": 1.0}
{"conformer": "5", "shape": "O1-S2-N4-C5 -50°; S2-N4-C5-C6 175°; N4-C5-C6-O7 61°; C5-C6-O7-H22 -171°; O1-S2-C8-C9 19°", "energy_above_the_lowest_kj_per_mol": 2.5}

Nc1ccnc(C(=O)C[C@@H]2N[C@H](S(N)(=O)=O)[C@@H](OC(F)(F)F)O2)c1

{"conformer": "1", "shape": "H25-N1-C2-C3 -163°; N5-C6-C7-O8 174°; C6-C7-C9-C10 91°; C7-C9-C10-N11 -53°; N11-C12-S13-N14 -53°; hydrogen bond N11-H···N5 2.13 Å; hydrogen bond N14-H···N5 2.07 Å", "energy_above_the_lowest_kj_per_mol": 0.0}
{"conformer": "2", "shape": "H25-N1-C2-C3 162°; N5-C6-C7-O8 179°; C6-C7-C9-C10 145°; C7-C9-C10-N11 64°; N11-C12-S13-N14 -69°; hydrogen bond N11-H···O8 2.24 Å; hydrogen bond N14-H···O8 1.98 Å", "energy_above_the_lowest_kj_per_mol": 10.5}
{"conformer": "3", "shape": "H25-N1-C2-C3 -161°; N5-C6-C7-O8 -178°; C6-C7-C9-C10 -177°; C7-C9-C10-N11 -67°; N11-C12-S13-N14 59°", "energy_above_the_lowest_kj_per_mol": 11.6}
{"conformer": "4", "shape": "H25-N1-C2-C3 22°; N5-C6-C7-O8 -162°; C6-C7-C9-C10 104°; C7-C9-C10-N11 57°; N11-C12-S13-N14 35°; hydrogen bond N11-H···O8 2.15 Å; hydrogen bond N14-H···O8 2.11 Å", "energy_above_the_lowest_kj_per_mol": 17.2}
{"conformer": "5", "shape": "H25-N1-C2-C3 161°; N5-C6-C7-O8 -180°; C6-C7-C9-C10 -164°; C7-C9-C10-N11 -169°; N11-C12-S13-N14 -172°", "energy_above_the_lowest_kj_per_mol": 20.9}

COC(=O)[C@@H]1Cc2ccccc2CN1

{"conformer": "1", "shape": "C1-O2-C3-O4 1°; O2-C3-C5-C6 -38°", "energy_above_the_lowest_kj_per_mol": 0.0}
{"conformer": "2", "shape": "C1-O2-C3-O4 0°; O2-C3-C5-C6 -39°", "energy_above_the_lowest_kj_per_mol": 1.5}
{"conformer": "3", "shape": "C1-O2-C3-O4 2°; O2-C3-C5-C6 162°", "energy_above_the_lowest_kj_per_mol": 2.9}
{"conformer": "4", "shape": "C1-O2-C3-O4 1°; O2-C3-C5-C6 164°", "energy_above_the_lowest_kj_per_mol": 4.1}
{"conformer": "5", "shape": "C1-O2-C3-O4 -1°; O2-C3-C5-C6 83°", "energy_above_the_lowest_kj_per_mol": 5.2}

O=C(O)CCC(=S)OC[N+](=O)[O-]

{"conformer": "1", "shape": "O1-C2-O3-H13 -1°; O1-C2-C4-C5 17°; C2-C4-C5-C6 68°; C4-C5-C6-S7 -125°; C5-C6-O8-C9 -171°", "energy_above_the_lowest_kj_per_mol": 0.0}
{"conformer": "2", "shape": "O1-C2-O3-H13 0°; O1-C2-C4-C5 -2°; C2-C4-C5-C6 180°; C4-C5-C6-S7 106°; C5-C6-O8-C9 -180°", "energy_above_the_lowest_kj_per_mol": 0.2}
{"conformer": "3", "shape": "O1-C2-O3-H13 2°; O1-C2-C4-C5 -99°; C2-C4-C5-C6 58°; C4-C5-C6-S7 -119°; C5-C6-O8-C9 -178°", "energy_above_the_lowest_kj_per_mol": 1.6}
{"conformer": "4", "shape": "O1-C2-O3-H13 0°; O1-C2-C4-C5 -129°; C2-C4-C5-C6 179°; C4-C5-C6-S7 -113°; C5-C6-O8-C9 179°", "energy_above_the_lowest_kj_per_mol": 5.1}
{"conformer": "5", "shape": "O1-C2-O3-H13 2°; O1-C2-C4-C5 2°; C2-C4-C5-C6 -58°; C4-C5-C6-S7 154°; C5-C6-O8-C9 174°", "energy_above_the_lowest_kj_per_mol": 5.7}

CSNC(=S)NC1CCC1

{"conformer": "1", "shape": "C1-S2-N3-C4 80°; S2-N3-C4-S5 -171°; N3-C4-N6-C7 176°; C4-N6-C7-C8 172°", "energy_above_the_lowest_kj_per_mol": 0.0}
{"conformer": "2", "shape": "C1-S2-N3-C4 -83°; S2-N3-C4-S5 174°; N3-C4-N6-C7 -178°; C4-N6-C7-C8 173°", "energy_above_the_lowest_kj_per_mol": 1.0}
{"conformer": "3", "shape": "C1-S2-N3-C4 -79°; S2-N3-C4-S5 170°; N3-C4-N6-C7 -177°; C4-N6-C7-C8 -178°", "energy_above_the_lowest_kj_per_mol": 6.3}
{"conformer": "4", "shape": "C1-S2-N3-C4 82°; S2-N3-C4-S5 -173°; N3-C4-N6-C7 178°; C4-N6-C7-C8 -175°", "energy_above_the_lowest_kj_per_mol": 6.4}

COCn1nnc(Oc2cc3oncc3c(C)n2)n1

{"conformer": "1", "shape": "C1-O2-C3-N4 67°; O2-C3-N4-N5 -102°; N6-C7-O8-C9 81°; C7-O8-C9-C10 -171°", "energy_above_the_lowest_kj_per_mol": 0.0}
{"conformer": "2", "shape": "C1-O2-C3-N4 -67°; O2-C3-N4-N5 103°; N6-C7-O8-C9 -82°; C7-O8-C9-C10 172°", "energy_above_the_lowest_kj_per_mol": 0.3}
{"conformer": "3", "shape": "C1-O2-C3-N4 -71°; O2-C3-N4-N5 98°; N6-C7-O8-C9 83°; C7-O8-C9-C10 -173°", "energy_above_the_lowest_kj_per_mol": 0.6}
{"conformer": "4", "shape": "C1-O2-C3-N4 70°; O2-C3-N4-N5 85°; N6-C7-O8-C9 -93°; C7-O8-C9-C10 176°", "energy_above_the_lowest_kj_per_mol": 0.7}
{"conformer": "5", "shape": "C1-O2-C3-N4 74°; O2-C3-N4-N5 91°; N6-C7-O8-C9 84°; C7-O8-C9-C10 -174°", "energy_above_the_lowest_kj_per_mol": 2.2}